## Computed vibrations of CN(C)[C@@H](CC=O)C[N+](=O)[O-], C6H12N2O3 (gas phase, harmonic)

Vibrational wavenumbers, cm⁻¹: 41, 62, 76, 83, 132, 140, 191, 238, 248, 254, 298, 326, 420, 440, 497, 527, 629, 681, 724, 767, 816, 923, 940, 968, 996, 1073, 1085, 1095, 1123, 1148, 1189, 1210, 1221, 1284, 1312, 1336, 1348, 1392, 1415, 1421, 1422, 1447, 1456, 1474, 1488, 1493, 1505, 1512, 1525, 1619, 1780, 2934, 2942, 2955, 3025, 3061, 3080, 3085, 3089, 3105, 3129, 3131, 3174
Zero-point energy: 119.4 kcal/mol
Entropy at 298.15 K (vibrations below 60 cm^-1 counted as 60): 459.3 J/(mol K)
Rotational constants (GHz): 1.231, 0.897, 0.647